Calculated positions (nm) and forces (kJ/mol/nm, ±9), a distorted molecule. Atoms in the order of the SMILES, hydrogens last

CC(=O)N[C@H](CCC#N)N=O

Energy above the relaxed shape: 449.5 kJ/mol

20
positions, forces
C 0.0307 0.2671 0.0265 5353 4580 -3962
C 0.0553 0.1572 -0.0582 1175 -4200 -2456
O 0.0548 0.1547 -0.1829 -182 90 2622
N 0.0871 0.0340 0.0147 -794 6086 4709
C 0.0959 -0.0800 -0.0463 -165 -5862 -3850
C -0.0294 -0.1461 -0.0965 -2165 -248 721
C -0.1496 -0.1577 0.0250 3031 -2483 -2680
C -0.1950 -0.0227 0.0483 127 -3312 142
N -0.2222 0.0641 0.1161 -935 3083 1140
N 0.1572 -0.1971 0.0434 -3464 -3401 -11581
O 0.1771 -0.1461 0.1354 4283 4227 15072
H 0.0865 0.2721 0.1107 1625 -264 2554
H 0.0578 0.3744 -0.0331 -289 -2875 1197
H -0.0594 0.2880 0.0452 -7090 721 1549
H 0.0905 0.0322 0.1304 -150 148 -3952
H 0.1778 -0.0887 -0.1144 289 415 -1411
H -0.0151 -0.2499 -0.1295 335 377 66
H -0.0768 -0.0904 -0.1781 157 -60 130
H -0.0957 -0.2087 0.1169 -1519 1241 -1558
H -0.2147 -0.2355 -0.0319 376 1734 1547